**Computed bonds broken and formed (gas phase, 298.15 K, bond dissociation enthalpies in kJ/mol, machine-learned potential, ±2 kJ/mol)**

Nc1ccc(CCO)cc1 + hydrogen peroxide, OO → Nc1ccc(CC(O)O)cc1 + water, O
Broken: C-H in Nc1ccc(CCO)cc1 398.2, O-O in hydrogen peroxide, OO 209.5
Formed: C-O in Nc1ccc(CC(O)O)cc1 419.2, H-O in water, O 496.4
ΔH = 607.7 - 915.6 = -307.9 kJ/mol

O=C(O)CCC1CCC1 + hydrogen, [H][H] → acetic acid, CC(=O)O + methylcyclobutane, CC1CCC1
Broken: C-C in O=C(O)CCC1CCC1 357.4, H-H in hydrogen, [H][H] 435.4
Formed: C-H in acetic acid, CC(=O)O 412.6, C-H in methylcyclobutane, CC1CCC1 420.4
ΔH = 792.8 - 833.0 = -40.2 kJ/mol

O=C(O)CCC1CO1 + chlorine, ClCl → chlorooxirane, ClC1CO1 + O=C(O)CCCl
Broken: C-C in O=C(O)CCC1CO1 405.1, Cl-Cl in chlorine, ClCl 242.0
Formed: C-Cl in chlorooxirane, ClC1CO1 373.3, C-Cl in O=C(O)CCCl 351.5
ΔH = 647.1 - 724.8 = -77.7 kJ/mol

O=C(O)CCCCF + chloromethane, CCl → CCCCF + O=C(O)CCl
Broken: C-C in O=C(O)CCCCF 362.2, C-Cl in chloromethane, CCl 349.7
Formed: C-C in CCCCF 375.0, C-Cl in O=C(O)CCl 317.5
ΔH = 711.9 - 692.5 = 19.4 kJ/mol

O=C(O)CCCCc1ccccc1 + hydrogen peroxide, OO → water, O + O=C(O)CCC(O)Cc1ccccc1
Broken: H-C in O=C(O)CCCCc1ccccc1 414.1, O-O in hydrogen peroxide, OO 209.5
Formed: H-O in water, O 496.4, C-O in O=C(O)CCC(O)Cc1ccccc1 401.3
ΔH = 623.6 - 897.7 = -274.1 kJ/mol

O=C(O)CCCCl + chloromethane, CCl → COC(=O)CCCCl + hydrogen chloride, Cl
Broken: O-H in O=C(O)CCCCl 462.0, C-Cl in chloromethane, CCl 349.7
Formed: O-C in COC(=O)CCCCl 370.3, H-Cl in hydrogen chloride, Cl 431.1
ΔH = 811.7 - 801.4 = 10.3 kJ/mol

O=C(O)CCCc1ccccc1 + hydrogen bromide, Br → BrCc1ccccc1 + propionic acid, CCC(=O)O
Broken: C-C in O=C(O)CCCc1ccccc1 326.7, Br-H in hydrogen bromide, Br 364.7
Formed: C-Br in BrCc1ccccc1 244.8, C-H in propionic acid, CCC(=O)O 426.3
ΔH = 691.4 - 671.1 = 20.3 kJ/mol

O=C(O)CCF + hydrogen fluoride, F → O=C(F)CCF + water, O
Broken: C-O in O=C(O)CCF 459.9, F-H in hydrogen fluoride, F 570.3
Formed: C-F in O=C(F)CCF 508.9, O-H in water, O 496.4
ΔH = 1030.2 - 1005.3 = 24.9 kJ/mol

O=C(O)CCOc1ccccc1 + chloromethane, CCl → methane, C + O=C(O)CCOc1cccc(Cl)c1
Broken: H-C in O=C(O)CCOc1ccccc1 470.7, C-Cl in chloromethane, CCl 349.7
Formed: H-C in methane, C 438.0, C-Cl in O=C(O)CCOc1cccc(Cl)c1 404.8
ΔH = 820.4 - 842.8 = -22.4 kJ/mol